Calculated forces (eV/Å, ±0.009) and positions (Å), distorted molecules. Atoms in the order of the SMILES, hydrogens last

**NC(N)C(=O)O**

Energy above the relaxed shape: 0.16 eV

atom Fx Fy Fz x y z
N1 -0.37 0.42 -1.04 0.86 0.42 -0.99
C2 -2.22 -1.43 0.50 0.24 -0.24 0.10
N3 1.07 1.16 0.07 -0.69 -1.36 -0.28
C4 1.18 0.11 -1.36 -0.59 0.75 0.96
O5 -0.65 -0.25 0.61 -1.47 0.43 1.69
O6 -1.22 0.69 1.46 -0.16 1.99 0.79
H7 -0.04 0.22 0.21 0.24 0.34 -1.80
H8 0.64 -0.27 0.04 1.69 -0.05 -1.28
H9 0.71 -0.39 0.45 1.00 -0.56 0.78
H10 0.27 -0.29 -0.10 -1.42 -1.41 0.43
H11 -0.33 0.18 0.25 -0.18 -2.23 -0.37
H12 0.97 -0.15 -1.08 0.47 1.98 0.09

**COC(=O)[C@@H](C=O)/C=C\N(C)C**

Energy above the relaxed shape: 2.49 eV

atom Fx Fy Fz x y z
C1 0.01 0.00 0.01 -1.01 -3.06 2.79
O2 0.01 -0.10 0.06 -0.91 -2.25 1.61
C3 -0.18 0.03 -0.18 -0.82 -0.94 1.85
O4 0.05 0.02 0.02 -0.82 -0.46 2.96
C5 -0.92 -0.59 0.93 -0.75 -0.13 0.58
C6 0.11 -0.17 0.13 -2.02 0.69 0.47
O7 -0.03 0.03 -0.09 -2.71 0.74 -0.52
C8 -4.17 -3.49 3.96 0.40 0.84 0.65
C9 9.58 8.26 0.99 0.87 1.23 -0.43
N10 -2.06 -1.71 -3.69 1.02 1.37 -1.70
C11 -0.25 -0.23 -1.62 0.21 0.37 -2.36
C12 0.26 -0.01 0.54 2.24 1.69 -2.42
H13 0.01 0.00 -0.01 -1.90 -2.79 3.35
H14 0.00 0.00 0.00 -0.13 -2.93 3.41
H15 0.00 -0.01 -0.01 -1.08 -4.08 2.43
H16 0.03 0.01 0.02 -0.70 -0.81 -0.27
H17 0.00 0.01 -0.01 -2.26 1.30 1.36
H18 0.27 0.19 -0.36 0.63 1.17 1.66
H19 -2.33 -2.13 -0.85 1.86 2.13 0.00
H20 0.02 0.03 0.00 0.60 -0.64 -2.23
H21 -0.13 -0.15 -0.10 0.19 0.59 -3.43
H22 0.02 0.04 0.00 -0.82 0.41 -2.00
H23 -0.09 0.03 0.04 2.93 0.84 -2.48
H24 -0.04 0.00 0.12 2.75 2.51 -1.92
H25 -0.16 -0.05 0.08 1.99 2.00 -3.43